# Enthalpies of homolysis, calculated (isolated molecules, 298.15 K, from a machine-learned potential, ±0.5 kcal/mol)

## O=CC1CCN(S)C1

| bond | radicals formed | enthalpy of homolysis (kcal/mol) |
| --- | --- | --- |
| N-S | O=CC1CC[N]C1 + [SH] | 59.7 |
| S-H | O=CC1CCN([S])C1 + [H] | 69.8 |
| C-C | [CH]=O + SN1C[CH]CC1 | 81.0 |
| C-H | O=C[C]1CCN(S)C1 + [H] | 87.2 |
| C-H | O=[C]C1CCN(S)C1 + [H] | 89.6 |
| C-H | O=CC1[CH]N(S)CC1 + [H] | 91.3 |
| C-H | O=CC1C[CH]N(S)C1 + [H] | 92.5 |
| C-H | O=CC1[CH]CN(S)C1 + [H] | 98.7 |

## CC(=O)NC=CC=N

| bond | radicals formed | enthalpy of homolysis (kcal/mol) |
| --- | --- | --- |
| C-N | C[C]=O + [NH]C=CC=N | 85.1 |
| C-C | [CH3] + N=CC=CN[C]=O | 90.4 |
| N-H | CC(=O)NC=CC=[N] + [H] | 93.2 |
| C-H | [CH2]C(=O)NC=CC=N + [H] | 97.6 |
| C-H | CC(=O)NC=C[C]=N + [H] | 97.7 |
| N-H | CC(=O)[N]C=CC=N + [H] | 97.9 |
| C-C | [CH]=CNC(C)=O + [CH]=N | 110.6 |
| C-H | CC(=O)N[C]=CC=N + [H] | 113.1 |
| C-H | CC(=O)NC=[C]C=N + [H] | 115.3 |
| C-N | CC([NH])=O + [CH]=CC=N | 116.9 |

## N#CC=CCC(F)(F)F

| bond | radicals formed | enthalpy of homolysis (kcal/mol) |
| --- | --- | --- |
| C-C | [CH2]C=CC#N + F[C](F)F | 82.5 |
| C-H | N#CC=C[CH]C(F)(F)F + [H] | 86.4 |
| C-C | [CH]=CC#N + [CH2]C(F)(F)F | 105.9 |
| C-H | N#C[C]=CCC(F)(F)F + [H] | 108.0 |
| C-H | N#CC=[C]CC(F)(F)F + [H] | 111.9 |
| C-F | N#CC=CC[C](F)F + [F] | 127.5 |
| C-C | [C]#N + [CH]=CCC(F)(F)F | 132.0 |

## NC1CCN(O)C1

| bond | radicals formed | enthalpy of homolysis (kcal/mol) |
| --- | --- | --- |
| N-O | NC1CC[N]C1 + [OH] | 59.6 |
| O-H | NC1CCN([O])C1 + [H] | 73.3 |
| C-N | [NH2] + ON1C[CH]CC1 | 84.8 |
| C-H | N[C]1CCN(O)C1 + [H] | 92.0 |
| C-H | NC1[CH]N(O)CC1 + [H] | 93.1 |
| C-H | NC1C[CH]N(O)C1 + [H] | 93.6 |
| C-H | NC1[CH]CN(O)C1 + [H] | 98.0 |
| N-H | [NH]C1CCN(O)C1 + [H] | 99.9 |

## C#CCC(=O)CN(C)C

| bond | radicals formed | enthalpy of homolysis (kcal/mol) |
| --- | --- | --- |
| C-C | C#C[CH2] + CN(C)C[C]=O | 70.2 |
| C-N | C#CCC([CH2])=O + C[N]C | 72.7 |
| C-C | C#CC[C]=O + [CH2]N(C)C | 76.2 |
| C-H | C#CCC(=O)[CH]N(C)C + [H] | 76.5 |
| C-N | C#CCC(=O)C[N]C + [CH3] | 79.3 |
| C-H | C#C[CH]C(=O)CN(C)C + [H] | 84.8 |
| C-H | C#CCC(=O)CN([CH2])C + [H] | 93.2 |
| C-C | [C]#C + [CH2]C(=O)CN(C)C | 117.5 |
| C-H | [C]#CCC(=O)CN(C)C + [H] | 133.5 |

## CCCN=CCO

| bond | radicals formed | enthalpy of homolysis (kcal/mol) |
| --- | --- | --- |
| C-C | [CH2]C + [CH2]N=CCO | 78.9 |
| C-N | [CH2]CC + [N]=CCO | 79.2 |
| C-H | CCCN=C[CH]O + [H] | 79.2 |
| C-O | [CH2]C=NCCC + [OH] | 85.1 |
| C-H | CC[CH]N=CCO + [H] | 87.5 |
| C-C | [CH]=NCCC + [CH2]O | 89.1 |
| C-C | [CH3] + [CH2]CN=CCO | 90.5 |
| C-H | CCCN=[C]CO + [H] | 98.9 |
| C-H | C[CH]CN=CCO + [H] | 100.0 |
| C-H | [CH2]CCN=CCO + [H] | 101.9 |
| O-H | CCCN=CC[O] + [H] | 108.9 |

## NCc1cc(N)n[nH]1

| bond | radicals formed | enthalpy of homolysis (kcal/mol) |
| --- | --- | --- |
| C-N | [NH2] + [CH2]c1cc(N)n[nH]1 | 73.9 |
| C-H | N[CH]c1cc(N)n[nH]1 + [H] | 83.3 |
| N-H | [NH]c1cc(CN)[nH]n1 + [H] | 89.7 |
| N-H | NCC1=CC(N)=N[N]1 + [H] | 92.6 |
| N-H | [NH]Cc1cc(N)n[nH]1 + [H] | 100.2 |
| C-C | [CH2]N + Nc1c[c][nH]n1 | 103.8 |
| C-N | NCc1c[c]n[nH]1 + [NH2] | 108.7 |
| C-H | NCc1[c]c(N)n[nH]1 + [H] | 120.5 |

## Cc1nc(C2CC2)co1

| bond | radicals formed | enthalpy of homolysis (kcal/mol) |
| --- | --- | --- |
| C-H | [CH2]c1nc(C2CC2)co1 + [H] | 87.6 |
| C-H | Cc1nc([C]2CC2)co1 + [H] | 98.5 |
| C-H | Cc1nc(C2[CH]C2)co1 + [H] | 108.1 |
| C-C | [CH3] + [c]1nc(C2CC2)co1 | 110.9 |
| C-C | Cc1n[c]co1 + [CH]1CC1 | 118.8 |
| C-H | Cc1nc(C2CC2)[c]o1 + [H] | 120.2 |